Conformers (calculated, gas phase, atoms numbered as in the SMILES, hydrogens last, machine-learned potential, ±0.1 kcal/mol)

CCC/N=C/C(C)=O

conformer	shape	relative energy (kcal/mol)
1	C1-C2-C3-N4 -66°; C2-C3-N4-C5 120°; N4-C5-C6-C7 0°	0.00
2	C1-C2-C3-N4 177°; C2-C3-N4-C5 120°; N4-C5-C6-C7 0°	0.22
3	C1-C2-C3-N4 62°; C2-C3-N4-C5 119°; N4-C5-C6-C7 -2°	0.44

CCC/N=C\C(C)=O

conformer	shape	relative energy (kcal/mol)
1	C1-C2-C3-N4 176°; C2-C3-N4-C5 95°; N4-C5-C6-C7 154°	0.00
2	C1-C2-C3-N4 65°; C2-C3-N4-C5 -164°; N4-C5-C6-C7 163°	0.07
3	C1-C2-C3-N4 -65°; C2-C3-N4-C5 161°; N4-C5-C6-C7 -160°	0.08
4	C1-C2-C3-N4 61°; C2-C3-N4-C5 97°; N4-C5-C6-C7 152°	0.63
5	C1-C2-C3-N4 177°; C2-C3-N4-C5 118°; N4-C5-C6-C7 -79°	1.51

CCC/N=C\C1CC1

conformer	shape	relative energy (kcal/mol)
1	C1-C2-C3-N4 -64°; C2-C3-N4-C5 -172°; N4-C5-C6-C7 -150°	0.00
2	C1-C2-C3-N4 -65°; C2-C3-N4-C5 151°; N4-C5-C6-C7 -143°	0.01
3	C1-C2-C3-N4 175°; C2-C3-N4-C5 124°; N4-C5-C6-C7 146°	0.40
4	C1-C2-C3-N4 63°; C2-C3-N4-C5 131°; N4-C5-C6-C7 -146°	0.58
5	C1-C2-C3-N4 62°; C2-C3-N4-C5 114°; N4-C5-C6-C7 -149°	0.64